Tautomers (computed, isolated molecules, 298.15 K, from a machine-learned potential, ±0.02 eV)

tautomer A,tautomer B,ΔH (A to B) (eV),ΔG (A to B) (eV),B at equilibrium (%)
O=C=C(CC(=O)O)OC(F)(F)F,O=C=C(C=C(O)O)OC(F)(F)F,0.894,0.890,<1